**Isomers (calculated, gas phase, 298.15 K)**

C15H21N3O2 (±1.3 kJ/mol)

isomer: enthalpy above the lowest of these (kJ/mol)
O=C(Nc1cccnc1)N[C@@H]1CC[C@H]2OCCC[C@H]2C1: 33
O=C(Nc1cccnc1)N[C@@H]1CC[C@@H]2OCCC[C@@H]2C1: 29
O=C(Nc1cccnc1)N[C@@H]1CC[C@@H]2OCCC[C@H]2C1: 4
O=C(Nc1cccnc1)N[C@@H]1CC[C@H]2OCCC[C@@H]2C1: 0

C13H16O2 (±1 kJ/mol)

C=C[C@H](C[C@H](C=C)[C@@H]1CO1)c1ccco1: 5
C=C[C@@H](C[C@H](C=C)[C@@H]1CO1)c1ccco1: 4
C=C[C@H](C[C@H](C=C)[C@H]1CO1)c1ccco1: 1
C=C[C@@H](C[C@H](C=C)[C@H]1CO1)c1ccco1: 0

C10H18O (±0.9 kJ/mol)

CC(C)(C)[C@@H]1CCC[C@@H]1C=O: 15
CC(C)(C)[C@@H]1CCC[C@H]1C=O: 0

C9H13NO (±2 kJ/mol)

O=C1N[C@@H](C2CC2)[C@@H]1C1CC1: 196
CC(C)[N@@]1C[C@@H]1c1ccco1: 177
C=C(C)c1ccc(N(C)C)o1: 133
CN(C)c1ccc(CO)cc1: 69
CC(C)(C)c1ccc(O)cn1: 0

C8H14N2O3 (±1 kJ/mol)

C[C@@H]1CC[C@@H](C(N)=O)N[C@@H]1C(=O)O: 9
C[C@@H]1CC[C@H](C(N)=O)N[C@H]1C(=O)O: 5
C[C@@H]1CC[C@H](C(N)=O)N[C@@H]1C(=O)O: 2
C[C@@H]1CC[C@@H](C(N)=O)N[C@H]1C(=O)O: 0

C8H12N2O2 (±0.9 kJ/mol)

NC(=O)[C@@H]1NC(=O)[C@@H]1C1CCC1: 2
NC(=O)[C@@H]1NC(=O)[C@H]1C1CCC1: 0

C18H16N4O2 (±1.4 kJ/mol)

O=C(O)[C@@H]1c2cccnc2CC[C@@H]1/C=N\c1ccc2[nH]ncc2c1: 19
O=C(O)[C@@H]1c2cccnc2CC[C@H]1/C=N\c1ccc2[nH]ncc2c1: 16
O=C(O)[C@@H]1c2cccnc2CC[C@@H]1/C=N/c1ccc2[nH]ncc2c1: 1
O=C(O)[C@@H]1c2cccnc2CC[C@H]1/C=N/c1ccc2[nH]ncc2c1: 0

C7H10O2 (±0.8 kJ/mol)

C=C[C@@H]1C[C@@H]1C(=O)OC: 0
C=C[C@@H]1C[C@H]1C(=O)OC: 0